## Bonds broken and formed (computed, isolated molecules, 298.15 K, bond dissociation enthalpies in kcal/mol, machine-learned potential, ±0.5 kcal/mol)

C=CC(CN(C)C)N=O + hydrogen peroxide, OO -> O=NO + C=CC(O)CN(C)C; broken N-C in C=CC(CN(C)C)N=O 25.3, O-O in hydrogen peroxide, OO 50.1; formed N-O in O=NO 49.6, C-O in C=CC(O)CN(C)C 83.3; ΔH 75.4 - 132.9 = -57.5 kcal/mol